# Computed conformers of CC(=O)OC[C@@H](Cl)[Si](C)(C)C (gas phase, atoms numbered as in the SMILES, hydrogens last, from a machine-learned potential, ±0.4 kJ/mol)

conformer: shape | relative energy (kJ/mol)
1: C1-C2-O4-C5 -179°; C2-O4-C5-C6 77°; O4-C5-C6-Cl7 62°; C5-C6-Si8-C9 -180° | 0.00
2: C1-C2-O4-C5 -179°; C2-O4-C5-C6 -77°; O4-C5-C6-Cl7 -175°; C5-C6-Si8-C9 -173° | 1.82
3: C1-C2-O4-C5 -178°; C2-O4-C5-C6 179°; O4-C5-C6-Cl7 -73°; C5-C6-Si8-C9 165° | 2.31
4: C1-C2-O4-C5 180°; C2-O4-C5-C6 -177°; O4-C5-C6-Cl7 66°; C5-C6-Si8-C9 -180° | 2.81
5: C1-C2-O4-C5 -179°; C2-O4-C5-C6 -108°; O4-C5-C6-Cl7 -63°; C5-C6-Si8-C9 -65° | 3.33